# Conformers of CP(C)c1ccc2c(c1)CC[C@H]2Br (computed, isolated molecules, atoms numbered as in the SMILES, hydrogens last, ±0.4 kJ/mol)

conformer	shape	ΔE (kJ/mol)
1	C1-P2-C4-C5 53°	0.0
2	C1-P2-C4-C5 -130°	0.2
3	C1-P2-C4-C5 171°	0.3
4	C1-P2-C4-C5 -51°	3.8
5	C1-P2-C4-C5 -132°	4.3